# Computed proton affinities (gas phase, 298.15 K, ±0.5 kcal/mol)

## CC(=O)Nc1cccnc1C(C)=O

| ion formed | atom | proton affinity (kcal/mol) |
| --- | --- | --- |
| CC(=O)Nc1ccc[nH+]c1C(C)=O | N | 218.3 |
| CC(=O)c1ncccc1NC(C)=[OH+] | O | 212.4 |

## COCCN(C=O)CCCl

| ion formed | atom | proton affinity (kcal/mol) |
| --- | --- | --- |
| COCCN(C=[OH+])CCCl | O | 215.3 |